## Bonds broken and formed (calculated, gas phase, 298.15 K, bond dissociation enthalpies in kcal/mol, ±0.6 kcal/mol)

O=CC1CCCC(c2ccccc2)C1 + hydrogen fluoride (F) → FC1CCCC(c2ccccc2)C1 + formaldehyde (C=O): ΔH 15.7 kcal/mol
  broken: C-C in O=CC1CCCC(c2ccccc2)C1 82.8, F-H in hydrogen fluoride (F) 136.3
  formed: C-F in FC1CCCC(c2ccccc2)C1 115.3, C-H in formaldehyde (C=O) 88.1